## Computed electron affinities of radicals (isolated molecules, 298.15 K, ±2 kJ/mol)

radical: anion; electron affinity (kJ/mol)
- N[C](F)C(=O)OCCc1ccccc1: N[C-](F)C(=O)OCCc1ccccc1; 132
- N#C[CH]CCCCl: N#C[CH-]CCCCl; 160
- N=CC=CCC[O]: N=CC=CCC[O-]; 216
- [CH2]C(=O)CC(=O)N(C)CCO: [CH2-]C(=O)CC(=O)N(C)CCO; 243
- CC(=O)CC(=O)N(C)CC[O]: CC(=O)CC(=O)N(C)CC[O-]; 262
- CC(=O)[CH]C(=O)N(C)CCO: CC(=O)[CH-]C(=O)N(C)CCO; 284
- CSC(=O)[CH]C=O: CSC(=O)[CH-]C=O; 297